# Calculated electron affinities of radicals (isolated molecules, 298.15 K, from a machine-learned potential, ±3 kJ/mol)

radical: anion | electron affinity (kJ/mol)
[C]#Cc1cc(CO)cc(OC)c1: [C-]#Cc1cc(CO)cc(OC)c1 | 320
C#Cc1cc(C[O])cc(OC)c1: C#Cc1cc(C[O-])cc(OC)c1 | 229
[C]#Cc1cc(F)cc(-c2ccccc2)c1: [C-]#Cc1cc(F)cc(-c2ccccc2)c1 | 331
[C]#Cc1cc(NC(C)=O)cc(C(=O)O)c1: [C-]#Cc1cc(NC(C)=O)cc(C(=O)O)c1 | 343
C#Cc1cc([N]C(C)=O)cc(C(=O)O)c1: C#Cc1cc([N-]C(C)=O)cc(C(=O)O)c1 | 301
C#Cc1cc(NC([CH2])=O)cc(C(=O)O)c1: C#Cc1cc(NC([CH2-])=O)cc(C(=O)O)c1 | 214
C#Cc1cc(NC(C)=O)cc(C([O])=O)c1: C#Cc1cc(NC(C)=O)cc(C(=O)[O-])c1 | 375